Effects of one substituent (calculated, gas phase, 298.15 K, ±0.5 kcal/mol)

Bond dissociation enthalpy:

| substituent | molecule | product | bond dissociation enthalpy (kcal/mol) |
| --- | --- | --- | --- |
| cyano | N#CC(C=O)NC(=O)c1ccccc1 | N#CC(C=O)NC(=O)c1cc[c]cc1 + [H] | 113.0 |
| formyl | O=CC(C=O)NC(=O)c1ccccc1 | O=CC(C=O)NC(=O)c1cc[c]cc1 + [H] | 113.0 |
| isopropyl | CC(C)C(C=O)NC(=O)c1ccccc1 | CC(C)C(C=O)NC(=O)c1cc[c]cc1 + [H] | 112.9 |
| H | O=CCNC(=O)c1ccccc1 | O=CCNC(=O)c1cc[c]cc1 + [H] | 112.9 |
| amino | NC(C=O)NC(=O)c1ccccc1 | NC(C=O)NC(=O)c1cc[c]cc1 + [H] | 112.9 |
| methylthio | CSC(C=O)NC(=O)c1ccccc1 | CSC(C=O)NC(=O)c1cc[c]cc1 + [H] | 112.9 |
| acetyl | CC(=O)C(C=O)NC(=O)c1ccccc1 | CC(=O)C(C=O)NC(=O)c1cc[c]cc1 + [H] | 113.0 |
| mercapto | O=CC(S)NC(=O)c1ccccc1 | O=CC(S)NC(=O)c1cc[c]cc1 + [H] | 113.1 |
| methylsulfonyl | CS(=O)(=O)C(C=O)NC(=O)c1ccccc1 | CS(=O)(=O)C(C=O)NC(=O)c1cc[c]cc1 + [H] | 113.1 |
| vinyl | C=CC(C=O)NC(=O)c1ccccc1 | C=CC(C=O)NC(=O)c1cc[c]cc1 + [H] | 112.9 |
| bromo | O=CC(Br)NC(=O)c1ccccc1 | O=CC(Br)NC(=O)c1cc[c]cc1 + [H] | 113.0 |
| carboxy | O=CC(NC(=O)c1ccccc1)C(=O)O | O=CC(NC(=O)c1cc[c]cc1)C(=O)O + [H] | 113.4 |
| phenyl | O=CC(NC(=O)c1ccccc1)c1ccccc1 | O=CC(NC(=O)c1cc[c]cc1)c1ccccc1 + [H] | 112.8 |
| acetoxy | CC(=O)OC(C=O)NC(=O)c1ccccc1 | CC(=O)OC(C=O)NC(=O)c1cc[c]cc1 + [H] | 112.9 |
| aminomethyl | NCC(C=O)NC(=O)c1ccccc1 | NCC(C=O)NC(=O)c1cc[c]cc1 + [H] | 112.9 |
| hydroxymethyl | O=CC(CO)NC(=O)c1ccccc1 | O=CC(CO)NC(=O)c1cc[c]cc1 + [H] | 113.0 |
| carbamoyl | NC(=O)C(C=O)NC(=O)c1ccccc1 | NC(=O)C(C=O)NC(=O)c1cc[c]cc1 + [H] | 112.9 |
| ethyl | CCC(C=O)NC(=O)c1ccccc1 | CCC(C=O)NC(=O)c1cc[c]cc1 + [H] | 112.8 |
| ethynyl | C#CC(C=O)NC(=O)c1ccccc1 | C#CC(C=O)NC(=O)c1cc[c]cc1 + [H] | 112.9 |
| dimethylamino | CN(C)C(C=O)NC(=O)c1ccccc1 | CN(C)C(C=O)NC(=O)c1cc[c]cc1 + [H] | 112.9 |
| fluoro | O=CC(F)NC(=O)c1ccccc1 | O=CC(F)NC(=O)c1cc[c]cc1 + [H] | 113.0 |
| chloro | O=CC(Cl)NC(=O)c1ccccc1 | O=CC(Cl)NC(=O)c1cc[c]cc1 + [H] | 113.0 |
| tert-butyl | CC(C)(C)C(C=O)NC(=O)c1ccccc1 | CC(C)(C)C(C=O)NC(=O)c1cc[c]cc1 + [H] | 112.8 |
| acetamido | CC(=O)NC(C=O)NC(=O)c1ccccc1 | CC(=O)NC(C=O)NC(=O)c1cc[c]cc1 + [H] | 112.9 |
| methoxy | COC(C=O)NC(=O)c1ccccc1 | COC(C=O)NC(=O)c1cc[c]cc1 + [H] | 112.9 |
| nitro | O=CC(NC(=O)c1ccccc1)[N+](=O)[O-] | O=CC(NC(=O)c1cc[c]cc1)[N+](=O)[O-] + [H] | 113.1 |
| hydroxy | O=CC(O)NC(=O)c1ccccc1 | O=CC(O)NC(=O)c1cc[c]cc1 + [H] | 113.0 |
| cyclopropyl | O=CC(NC(=O)c1ccccc1)C1CC1 | O=CC(NC(=O)c1cc[c]cc1)C1CC1 + [H] | 112.9 |
| methoxycarbonyl | COC(=O)C(C=O)NC(=O)c1ccccc1 | COC(=O)C(C=O)NC(=O)c1cc[c]cc1 + [H] | 112.9 |
| methyl | CC(C=O)NC(=O)c1ccccc1 | CC(C=O)NC(=O)c1cc[c]cc1 + [H] | 112.8 |
| trifluoromethyl | O=CC(NC(=O)c1ccccc1)C(F)(F)F | O=CC(NC(=O)c1cc[c]cc1)C(F)(F)F + [H] | 113.0 |

Deprotonation enthalpy:

| substituent | molecule | product | deprotonation enthalpy (kcal/mol) |
| --- | --- | --- | --- |
| methoxycarbonyl | COC(=O)C(C)Br | COC(=O)[C-](C)Br | 364.0 |
| carboxy | CC(Br)C(=O)O | C[C-](Br)C(=O)O | 359.8 |
| cyano | CC(Br)C#N | C[C-](Br)C#N | 361.4 |
| formyl | CC(Br)C=O | C[C-](Br)C=O | 354.7 |
| carbamoyl | CC(Br)C(N)=O | C[C-](Br)C(N)=O | 365.8 |
| nitro | CC(Br)[N+](=O)[O-] | C[C-](Br)[N+](=O)[O-] | 348.4 |
| methylsulfonyl | CC(Br)S(C)(=O)=O | C[C-](Br)S(C)(=O)=O | 359.0 |
| acetyl | CC(=O)C(C)Br | CC(=O)[C-](C)Br | 358.7 |